Computed electron affinities of radicals (gas phase, 298.15 K, ±2 kJ/mol):

radical: anion; electron affinity (kJ/mol)
- [O]C(CCc1ccccc1)CC(F)(F)F: [O-]C(CCc1ccccc1)CC(F)(F)F; 253
- CC1C[CH]C(=O)C(C(C)C)C1: CC1C[CH-]C(=O)C(C(C)C)C1; 162
- CC1CCC(=O)[C](C(C)C)C1: CC1CCC(=O)[C-](C(C)C)C1; 154
- [NH]Cc1cc(C=O)cc(C2CC2)c1: [NH-]Cc1cc(C=O)cc(C2CC2)c1; 126
- CC1CCC(B([O])O)([N+](=O)[O-])C(C)(C(=O)Nc2nc(C#N)co2)C1: CC1CCC(B([O-])O)([N+](=O)[O-])C(C)(C(=O)Nc2nc(C#N)co2)C1; 402
- CC1CCC(B(O)O)([N+](=O)[O-])C(C)(C(=O)[N]c2nc(C#N)co2)C1: CC1CCC(B(O)O)([N+](=O)[O-])C(C)(C(=O)[N-]c2nc(C#N)co2)C1; 375
- O=C1[N]C(CF)C1c1ccc(Cl)cc1: O=C1[N-]C(CF)C1c1ccc(Cl)cc1; 331
- O=C1NC(CF)[C]1c1ccc(Cl)cc1: O=C1NC(CF)[C-]1c1ccc(Cl)cc1; 228